**Conformers, computed (gas phase, atoms numbered as in the SMILES, hydrogens last, from a machine-learned potential, ±0.4 kJ/mol)**

O=C(O[C@]12CCC[C@]1(/N=C\c1ccncn1)CCC2)C1CCCC1

conformer  shape                                                                                          energy above the lowest (kJ/mol)
1          O1-C2-O3-C4 0°; C2-O3-C4-C5 -71°; C7-C8-N9-C10 -71°; N9-C10-C11-C12 179°; O1-C2-C20-C21 109°   0.00
2          O1-C2-O3-C4 2°; C2-O3-C4-C5 -73°; C7-C8-N9-C10 -72°; N9-C10-C11-C12 1°; O1-C2-C20-C21 -109°    0.43
3          O1-C2-O3-C4 3°; C2-O3-C4-C5 -73°; C7-C8-N9-C10 -73°; N9-C10-C11-C12 -177°; O1-C2-C20-C21 -96°  2.69
4          O1-C2-O3-C4 1°; C2-O3-C4-C5 -71°; C7-C8-N9-C10 -72°; N9-C10-C11-C12 2°; O1-C2-C20-C21 -117°    3.09

C[C@@H](c1cnnnc1)[C@@H]1CS[C@@H]2OCC[C@@H]2C[C@H]1C(=O)O

conformer  shape                                                                             energy above the lowest (kJ/mol)
1          C1-C2-C3-C4 63°; C1-C2-C9-C10 175°; C17-C18-C19-O20 91°; C18-C19-O21-H40 176°     0.00
2          C1-C2-C3-C4 42°; C1-C2-C9-C10 -68°; C17-C18-C19-O20 87°; C18-C19-O21-H40 176°     1.01
3          C1-C2-C3-C4 -144°; C1-C2-C9-C10 -70°; C17-C18-C19-O20 85°; C18-C19-O21-H40 175°   1.39
4          C1-C2-C3-C4 34°; C1-C2-C9-C10 -71°; C17-C18-C19-O20 -119°; C18-C19-O21-H40 -179°  2.37
5          C1-C2-C3-C4 61°; C1-C2-C9-C10 176°; C17-C18-C19-O20 -95°; C18-C19-O21-H40 -175°   5.87

C=C(/C=C/C(F)F)c1ccc([N+](=O)[O-])cc1

conformer  shape                                                                        energy above the lowest (kJ/mol)
1          C1-C2-C3-C4 -171°; C3-C4-C5-F6 121°; C1-C2-C8-C9 52°; C10-C11-N12-O13 -180°  0.00
2          C1-C2-C3-C4 171°; C3-C4-C5-F6 -125°; C1-C2-C8-C9 -53°; C10-C11-N12-O13 180°  1.46
3          C1-C2-C3-C4 180°; C3-C4-C5-F6 122°; C1-C2-C8-C9 -90°; C10-C11-N12-O13 -180°  2.87
4          C1-C2-C3-C4 40°; C3-C4-C5-F6 121°; C1-C2-C8-C9 34°; C10-C11-N12-O13 1°       5.92
5          C1-C2-C3-C4 41°; C3-C4-C5-F6 124°; C1-C2-C8-C9 31°; C10-C11-N12-O13 -178°    8.29